Torsional energies (computed, gas phase, the rest relaxed at each angle, atoms numbered as in the SMILES, hydrogens last, machine-learned potential, ±0.4 kJ/mol):

COC[C@@H]1CC=CC(=O)C1:

O2-C3-C4-C5 angle (degrees): energy (kJ/mol)
0: 19
15: 20
30: 16
45: 10
60: 8
75: 9
90: 13
105: 18
120: 19
135: 16
150: 11
165: 6
180: 3
195: 4
210: 8
225: 12
240: 14
255: 12
270: 7
285: 2
300: 0
315: 2
330: 7
345: 14

C[Si](C)(C)CO[SiH3]:

C1-Si2-C5-O6 angle (degrees): energy (kJ/mol)
0: 9
15: 8
30: 4
45: 1
60: 0
75: 1
90: 4
105: 8
120: 9
135: 8
150: 5
165: 1
180: 0
195: 1
210: 5
225: 8
240: 9
255: 8
270: 4
285: 1
300: 0
315: 1
330: 4
345: 8